## Calculated reaction enthalpies from bond strengths (gas phase, 298.15 K, bond dissociation enthalpies in kJ/mol, machine-learned potential, ±2 kJ/mol)

CC(=O)NCN=CCF + ClCl → CC(=O)NCN=CCl + FCCl: ΔH -95.2 kJ/mol
  broken: C-C in CC(=O)NCN=CCF 385.6, Cl-Cl in ClCl 242.0
  formed: C-Cl in CC(=O)NCN=CCl 367.7, C-Cl in FCCl 355.1